**Bond strengths, calculated (isolated molecules, 298.15 K, machine-learned potential, ±0.6 kcal/mol)**

O=[N+]([O-])CCc1cccc(Br)c1

bond  radicals formed                        bond dissociation enthalpy (kcal/mol)
C-N   O=[N+][O-] + [CH2]Cc1cccc(Br)c1        62.2
C-C   [CH2][N+](=O)[O-] + [CH2]c1cccc(Br)c1  78.6
C-Br  O=[N+]([O-])CCc1c[c]ccc1 + [Br]        82.1
C-H   O=[N+]([O-])C[CH]c1cccc(Br)c1 + [H]    89.6
C-H   O=[N+]([O-])[CH]Cc1cccc(Br)c1 + [H]    97.2
C-C   [CH2]C[N+](=O)[O-] + Brc1c[c]ccc1      104.2
C-H   O=[N+]([O-])CCc1c[c]cc(Br)c1 + [H]     113.0
C-H   O=[N+]([O-])CCc1[c]ccc(Br)c1 + [H]     113.3
C-H   O=[N+]([O-])CCc1[c]c(Br)ccc1 + [H]     113.8
C-H   O=[N+]([O-])CCc1cc[c]c(Br)c1 + [H]     114.4

N#Cc1ccc(CCc2ccc(C#N)cc2)cc1

bond  radicals formed                          bond dissociation enthalpy (kcal/mol)
C-C   [CH2]c1ccc(C#N)cc1 + [CH2]c1ccc(C#N)cc1  65.0
C-H   N#Cc1ccc([CH]Cc2ccc(C#N)cc2)cc1 + [H]    88.7
C-C   N#Cc1cc[c]cc1 + [CH2]Cc1ccc(C#N)cc1      104.7
C-H   N#Cc1c[c]c(CCc2ccc(C#N)cc2)cc1 + [H]     113.1
C-H   N#Cc1[c]cc(CCc2ccc(C#N)cc2)cc1 + [H]     114.4
C-C   [C]#N + N#Cc1ccc(CCc2cc[c]cc2)cc1        134.0